Geometry, calculated (isolated molecules, Å, at the energy minimum):

CS[C@@H]1CC[C@@H](c2ccc(N)cc2)C1, C12H17NS

Rotational constants (GHz): 2.132, 0.231, 0.224

31
CS[C@@H]1CC[C@@H](c2ccc(N)cc2)C1 C12H17NS
C 0.8511 -1.0997 0.4159
N 0.2265 3.2000 -4.4051
H -0.2799 -0.4073 3.4719
H 0.5833 4.1167 -4.1924
H -1.3818 -1.3629 2.4827
H -1.7354 -0.3115 -2.2506
C -0.4811 -0.7471 2.4569
C -0.6782 0.3994 1.4661
C 0.0359 2.3879 -3.2820
H 1.5283 3.3780 -2.0970
C 0.6624 1.7239 -1.0440
C 0.1927 -3.6356 3.6410
C 0.8076 2.5709 -2.1327
H -1.4813 1.1744 -4.1926
H 0.0543 1.1903 1.6440
H 0.9745 -1.9251 -0.2850
C -0.2533 0.6698 -1.0569
H -1.6697 0.8471 1.5216
H 1.1047 -3.3688 4.1725
H -0.6450 -3.0665 4.0390
C -1.0174 0.4979 -2.2087
H 1.2778 1.8927 -0.1692
C -0.3996 -0.2613 0.1142
C -0.8792 1.3372 -3.3077
H -1.2252 -0.9473 -0.0971
H -0.0025 -4.6957 3.7833
H 1.7370 -0.4683 0.3319
H -0.5770 3.2572 -5.0085
S 0.3831 -3.3615 1.8733
C 0.6856 -1.5780 1.8748
H 1.6018 -1.4065 2.4405

CS[C@@H]1CC[C@H](c2ccc(N)cc2)C1, C12H17NS

Rotational constants (GHz): 1.498, 0.286, 0.257

31
CS[C@@H]1CC[C@H](c2ccc(N)cc2)C1 C12H17NS
H 1.1153 -0.6155 4.5611
N 1.0282 -0.8111 -5.0295
H 0.4675 -0.4632 -5.7897
C -0.9302 -0.9863 1.1567
C -1.1120 0.1935 0.1882
H -2.4394 0.0521 -2.1889
H 2.4084 -0.6267 -2.7683
C -1.3731 -0.0957 -2.3077
C -0.4910 1.4054 0.9338
C 1.3436 -0.4742 -2.6444
H 2.7114 0.1438 4.5446
H -1.1716 2.2558 0.9188
C -1.0456 -0.3396 2.5303
H 0.4314 1.7325 0.4543
H -2.1847 0.3729 0.0819
H 1.2817 1.1228 4.9117
C 0.8202 -0.2420 -1.3817
S 1.5553 0.6783 2.5605
H -0.5161 1.7072 3.1145
C -0.5495 -0.0471 -1.1869
H 1.4928 -0.2117 -0.5322
H 1.9921 -0.5453 -5.1449
C 0.5078 -0.5181 -3.7632
H -0.7044 -0.9756 3.3457
C -0.8598 -0.3281 -3.5795
H -1.5247 -0.3640 -4.4333
C 1.6590 0.2938 4.3153
C -0.2303 0.9494 2.3851
H -2.0877 -0.0734 2.7306
H 0.0657 -1.4145 1.0344
H -1.6601 -1.7753 0.9825

C[Si](C)(C)[C@@H]1CC[C@H](C2CCC2)C1, C12H24Si

Rotational constants (GHz): 1.526, 0.314, 0.292

37
C[Si](C)(C)[C@@H]1CC[C@H](C2CCC2)C1 C12H24Si
H -1.3281 0.3855 -4.1347
H 0.9549 0.4574 3.7272
H -0.2112 -1.1912 -2.3666
C 0.7273 -1.5671 -0.4316
C 1.1704 -0.5488 0.6160
H -3.0013 3.2083 -1.3826
H -2.9317 -0.1003 -0.1907
C 0.1183 0.6857 -1.2107
H -2.5533 1.6491 -4.0496
H 0.8471 1.4098 -1.5866
H -0.7336 0.4121 0.7956
H 1.8237 -3.1774 2.4549
H 1.4912 -1.8460 4.5534
C -2.8471 -0.0448 -1.2770
H 0.1062 -1.3794 2.2743
H 2.4730 0.4757 2.8073
H 2.1989 -0.2396 0.3877
H -1.9994 2.8440 0.0210
C 1.1240 -1.0538 2.0359
Si -1.5748 1.2222 -1.8091
C -2.0074 2.8846 -1.0694
H -0.8431 2.0762 -4.0215
C 2.2151 -1.4294 3.8546
H -2.5970 -1.0416 -1.6438
H 1.4598 -0.6839 -2.2671
H -1.2949 3.6506 -1.3795
H 3.0710 -2.0271 1.9322
C -1.5747 1.3441 -3.6757
H -0.2251 -2.0020 -0.1124
C 1.6633 -0.1570 3.1750
H 0.5904 1.5672 0.7558
H 1.4357 -2.3849 -0.5642
H -3.8313 0.2144 -1.6709
C 2.1352 -2.1352 2.4834
C 0.2358 0.6280 0.3311
H 3.1850 -1.3693 4.3425
C 0.5276 -0.7361 -1.7040